Isomers of C11H23BClN2O4P, computed (isolated molecules, 298.15 K, machine-learned potential, ±1.3 kJ/mol)

{"isomer": "CP(C)[C@@H]1OCO[C@@H]2NC[C@H](Cl)[C@](CN)(B(O)O)[C@]21C", "enthalpy_above_the_lowest_of_these_kj_per_mol": 3}
{"isomer": "CP(C)[C@@H]1OCO[C@@H]2NC[C@@H](Cl)[C@](CN)(B(O)O)[C@]21C", "enthalpy_above_the_lowest_of_these_kj_per_mol": 0}
{"isomer": "CP(C)[C@@H]1OCO[C@@H]2NC[C@@H](Cl)[C@](CN)(B(O)O)[C@@]21C", "enthalpy_above_the_lowest_of_these_kj_per_mol": 0}